## Calculated conformers of O/N=C/c1ccc(/C=C/[C@@]23CNC[C@H]2C[C@H](S)C3)cc1C(F)F (gas phase, atoms numbered as in the SMILES, hydrogens last, from a machine-learned potential, ±0.4 kJ/mol)

| conformer | shape | relative energy (kJ/mol) |
| --- | --- | --- |
| 1 | H24-O1-N2-C3 177°; N2-C3-C4-C5 176°; C6-C7-C8-C9 -165°; C8-C9-C10-C11 -14°; C15-C16-S17-H39 69° | 0.0 |
| 2 | H24-O1-N2-C3 180°; N2-C3-C4-C5 -9°; C6-C7-C8-C9 -20°; C8-C9-C10-C11 -16°; C15-C16-S17-H39 68° | 1.1 |
| 3 | H24-O1-N2-C3 -177°; N2-C3-C4-C5 -173°; C6-C7-C8-C9 6°; C8-C9-C10-C11 138°; C15-C16-S17-H39 -62° | 1.3 |
| 4 | H24-O1-N2-C3 180°; N2-C3-C4-C5 6°; C6-C7-C8-C9 -14°; C8-C9-C10-C11 139°; C15-C16-S17-H39 -173° | 1.5 |
| 5 | H24-O1-N2-C3 -180°; N2-C3-C4-C5 10°; C6-C7-C8-C9 173°; C8-C9-C10-C11 140°; C15-C16-S17-H39 -173° | 1.9 |